# Proton affinities (calculated, gas phase, 298.15 K, ±1.8 kJ/mol)

## CC#CCC(=O)F

ion formed	atom	proton affinity (kJ/mol)
CC#CCC(=[OH+])F	O	755.9

## CC#CCC(=O)[SiH3]

ion formed	atom	proton affinity (kJ/mol)
CC#CCC(=[OH+])[SiH3]	O	841.9

## CC(=O)B(O)O

ion formed	atom	proton affinity (kJ/mol)
CC(=[OH+])B(O)O	O	823.6